Proton affinities of FC(F)(F)OCn1ncnn1 (computed, isolated molecules, 298.15 K, ±0.02 eV):

ion formed: atom | proton affinity (eV)
- FC(F)(F)OCn1nc[nH+]n1: N | 8.677
- FC(F)(F)OCn1ncn[nH+]1: N | 8.115
- FC(F)(F)OCn1nnc[nH+]1: N | 8.092